**Torsional energies (computed, isolated molecules, the rest relaxed at each angle, atoms numbered as in the SMILES, hydrogens last, machine-learned potential, ±0.1 kcal/mol)**

**OC=S**

H4-O1-C2-S3 angle (degrees): relative energy (kcal/mol)
0: 0.0
30: 2.9
60: 9.4
90: 13.8
120: 11.6
150: 7.2
180: 5.2
210: 7.2
240: 11.6
270: 13.8
300: 9.4
330: 2.9

**CC(=C=O)c1ccc(Cl)cc1**

C1-C2-C5-C6 angle (degrees): relative energy (kcal/mol)
0: 0.0
30: 0.9
60: 2.5
90: 3.5
120: 2.5
150: 0.8
180: 0.0
210: 0.8
240: 2.5
270: 3.5
300: 2.5
330: 0.9

**Sc1ccco1**

H7-S1-C2-C3 angle (degrees): relative energy (kcal/mol)
0: 1.9
30: 1.8
60: 1.1
90: 0.2
120: 0.0
150: 0.9
180: 1.7
210: 0.9
240: 0.0
270: 0.2
300: 1.1
330: 1.8

**BrCc1cccs1**

Br1-C2-C3-C4 angle (degrees): relative energy (kcal/mol)
0: 1.6
30: 1.4
60: 0.9
90: 0.0
120: 0.3
150: 1.3
180: 2.4
210: 1.3
240: 0.3
270: 0.0
300: 0.9
330: 1.4